A molecule relaxed and distorted, calculated positions (pm). Atoms in the order of the SMILES, hydrogens last

Fc1ccc(/C=C\C=C\[C@H]2CO2)cc1

Relaxed:
| atom | x (pm) | y (pm) | z (pm) |
| --- | --- | --- | --- |
| F1 | 218.9 | -399.4 | -252.4 |
| C2 | 131.3 | -331.3 | -176.7 |
| C3 | 179.3 | -241.4 | -83.3 |
| C4 | 88.2 | -171.6 | -5.1 |
| C5 | -49.6 | -190.7 | -20.2 |
| C6 | -148.5 | -119.6 | 62.1 |
| C7 | -145.1 | 9.5 | 100.4 |
| C8 | -47.0 | 109.0 | 61.8 |
| C9 | -45.2 | 233.0 | 113.1 |
| C10 | 51.3 | 335.7 | 71.9 |
| C11 | 19.6 | 478.3 | 82.7 |
| O12 | 105.7 | 416.4 | 177.8 |
| C13 | -93.5 | -284.7 | -114.0 |
| C14 | -4.0 | -354.9 | -193.4 |
| H15 | 285.9 | -228.0 | -71.6 |
| H16 | 124.6 | -103.8 | 70.8 |
| H17 | -234.0 | -178.4 | 93.2 |
| H18 | -225.3 | 44.8 | 164.2 |
| H19 | 25.9 | 82.6 | -13.9 |
| H20 | -116.3 | 261.8 | 189.8 |
| H21 | 124.5 | 305.6 | -2.4 |
| H22 | 67.8 | 548.5 | 15.8 |
| H23 | -77.4 | 507.7 | 121.0 |
| H24 | -199.7 | -302.3 | -125.2 |
| H25 | -37.3 | -427.0 | -266.5 |

261 zJ higher:
| atom | x (pm) | y (pm) | z (pm) |
| --- | --- | --- | --- |
| F1 | 213.9 | -397.1 | -254.0 |
| C2 | 129.2 | -329.3 | -173.3 |
| C3 | 180.3 | -241.5 | -82.4 |
| C4 | 89.4 | -172.0 | -3.7 |
| C5 | -52.2 | -196.8 | -19.3 |
| C6 | -151.8 | -117.5 | 62.1 |
| C7 | -144.6 | 8.7 | 106.7 |
| C8 | -49.6 | 108.8 | 56.2 |
| C9 | -49.5 | 230.9 | 113.8 |
| C10 | 55.2 | 337.3 | 68.3 |
| C11 | 8.8 | 478.5 | 85.1 |
| O12 | 102.0 | 420.0 | 178.6 |
| C13 | -91.9 | -284.7 | -111.3 |
| C14 | -2.7 | -343.7 | -195.2 |
| H15 | 285.8 | -222.0 | -68.7 |
| H16 | 118.4 | -105.5 | 73.6 |
| H17 | -229.7 | -179.7 | 86.5 |
| H18 | -229.3 | 47.2 | 160.8 |
| H19 | 27.8 | 86.0 | -14.2 |
| H20 | -111.1 | 263.0 | 187.1 |
| H21 | 122.0 | 296.6 | -3.1 |
| H22 | 65.4 | 545.1 | 5.6 |
| H23 | -75.6 | 505.2 | 121.1 |
| H24 | -193.6 | -302.2 | -122.4 |
| H25 | -31.6 | -427.4 | -263.8 |